Bond strengths of CC#CNC(=O)NO, calculated (isolated molecules, 298.15 K, some bonds left out, ±1.9 kJ/mol)

bond: radicals formed | bond dissociation enthalpy (kJ/mol)
- C-C: methyl radical, [CH3] + [C]#CNC(=O)NO | 479.2
- C-N: CC#CN[C]=O + [NH]O | 328.4
- N-O: CC#CNC([NH])=O + hydroxyl radical, [OH] | 280.1
- C-H: [CH2]C#CNC(=O)NO + hydrogen atom, [H] | 377.0
- N-H: CC#C[N]C(=O)NO + hydrogen atom, [H] | 371.1
- N-H: CC#CNC(=O)[N]O + hydrogen atom, [H] | 342.2
- O-H: CC#CNC(=O)N[O] + hydrogen atom, [H] | 316.4